## Reaction enthalpies from bond strengths (calculated, gas phase, 298.15 K, bond dissociation enthalpies in kcal/mol, ±0.6 kcal/mol)

C=CCC1CN1OC(F)(F)F + ClCl (chlorine) -> C=CC(Cl)C1CN1OC(F)(F)F + Cl (hydrogen chloride); broken C-H in C=CCC1CN1OC(F)(F)F 85.5, Cl-Cl in ClCl (chlorine) 57.8; formed C-Cl in C=CC(Cl)C1CN1OC(F)(F)F 68.8, H-Cl in Cl (hydrogen chloride) 103.0; ΔH 143.3 - 171.8 = -28.5 kcal/mol